# Computed enthalpies of isomers (gas phase, 298.15 K)

## C15H25NO2 (±0.3 kcal/mol)

isomer: relative enthalpy (kcal/mol)
O=C([C@H]1CC[C@@H]2CCO[C@H]2CC1)[C@@H]1CCCCN1: 0.0
O=C([C@H]1CC[C@H]2CCO[C@H]2CC1)[C@@H]1CCCCN1: 0.2
O=C([C@H]1CC[C@H]2CCO[C@@H]2CC1)[C@H]1CCCCN1: 0.5
O=C([C@H]1CC[C@H]2CCO[C@@H]2CC1)[C@@H]1CCCCN1: 1.0

## C10H12BrClO (±0.6 kcal/mol)

OC[C@H](Br)CCc1ccc(Cl)cc1: 0.0
CC(C)(C)Oc1cc(Br)ccc1Cl: 6.5
ClC[C@H](Br)CCOc1ccccc1: 7.5
COc1ccc(C[C@H](Br)CCl)cc1: 8.0
COC[C@H](Br)Cc1ccc(Cl)cc1: 11.2
COCC[C@H](Br)c1ccc(Cl)cc1: 11.6

## C7H11NO4 (±0.2 kcal/mol)

NC(=O)CC(=O)C[C@H](O)[C@H]1CO1: 0.0
NC(=O)CC(=O)C[C@H](O)[C@@H]1CO1: 0.0